Computed bonds broken and formed (gas phase, 298.15 K, bond dissociation enthalpies in kcal/mol, ±0.5 kcal/mol):

CSc1cc(-c2ccccc2)on1 + S → Sc1ccccc1 + CSc1ccon1; broken C-C in CSc1cc(-c2ccccc2)on1 126.1, S-H in S 90.9; formed C-S in Sc1ccccc1 87.6, C-H in CSc1ccon1 118.3; ΔH 217.0 - 205.9 = 11.1 kcal/mol

CSc1cc(Br)no1 + N → CN + Sc1cc(Br)no1; broken C-S in CSc1cc(Br)no1 67.0, N-H in N 107.2; formed C-N in CN 84.2, S-H in Sc1cc(Br)no1 79.1; ΔH 174.2 - 163.3 = 10.9 kcal/mol

CSc1cc(Br)on1 + CCl → CBr + CSc1cc(Cl)on1; broken Br-C in CSc1cc(Br)on1 84.2, C-Cl in CCl 83.6; formed Br-C in CBr 70.2, C-Cl in CSc1cc(Cl)on1 99.2; ΔH 167.8 - 169.4 = -1.6 kcal/mol